Conformers, computed (isolated molecules, atoms numbered as in the SMILES, hydrogens last, machine-learned potential, ±0.1 kcal/mol)

**CN(c1cccc2nc[nH]c12)[C@H]1CN[C@H]2Sc3[nH]cnc3[C@@H]2C1**

conformer: shape | ΔE (kcal/mol)
- 1: C1-N2-C3-C4 -41°; C1-N2-C12-C13 -175°; N2 on C12 axial; S16 on C15 equatorial; C21 on C22 equatorial; hydrogen bond N10-H···N14 2.10 Å | 0.00
- 2: C1-N2-C3-C4 -63°; C1-N2-C12-C13 -178° | 6.47
- 3: C1-N2-C3-C4 17°; C1-N2-C12-C13 -50° | 6.47
- 4: C1-N2-C3-C4 -115°; C1-N2-C12-C13 -79°; N2 on C12 axial; S16 on C15 equatorial; C21 on C22 equatorial | 7.16
- 5: C1-N2-C3-C4 39°; C1-N2-C12-C13 148°; N2 on C12 axial; S16 on C15 equatorial; C21 on C22 equatorial | 7.38

**CN(c1cccc2nc[nH]c12)[C@H]1CN[C@@H]2Sc3[nH]cnc3[C@H]2C1**

- 1: C1-N2-C3-C4 20°; C1-N2-C12-C13 -57°; N2 on C12 equatorial; S16 on C15 equatorial; C21 on C22 equatorial | 0.00
- 2: C1-N2-C3-C4 -64°; C1-N2-C12-C13 -177°; N2 on C12 equatorial; S16 on C15 equatorial; C21 on C22 equatorial | 0.15
- 3: C1-N2-C3-C4 -21°; C1-N2-C12-C13 -77°; N2 on C12 equatorial; S16 on C15 equatorial; C21 on C22 equatorial | 0.30
- 4: C1-N2-C3-C4 45°; C1-N2-C12-C13 160°; N2 on C12 equatorial; S16 on C15 equatorial; C21 on C22 equatorial | 0.56
- 5: C1-N2-C3-C4 61°; C1-N2-C12-C13 57°; N2 on C12 equatorial; S16 on C15 equatorial; C21 on C22 equatorial | 0.64

**CN(c1cccc2nc[nH]c12)[C@H]1CN[C@@H]2Sc3[nH]cnc3[C@@H]2C1**

- 1: C1-N2-C3-C4 10°; C1-N2-C12-C13 -45°; N2 on C12 equatorial; S16 on C15 equatorial; C21 on C22 axial; hydrogen bond N10-H···N20 2.23 Å | 0.00
- 2: C1-N2-C3-C4 21°; C1-N2-C12-C13 -51°; hydrogen bond N10-H···N20 2.09 Å | 0.57
- 3: C1-N2-C3-C4 16°; C1-N2-C12-C13 -53° | 0.58
- 4: C1-N2-C3-C4 -86°; C1-N2-C12-C13 71°; N2 on C12 equatorial; S16 on C15 equatorial; C21 on C22 axial; hydrogen bond N10-H···N20 2.10 Å | 2.34
- 5: C1-N2-C3-C4 -17°; C1-N2-C12-C13 -66° | 3.09

**C=C[C@H](CC)N/C=C\C(F)(F)F**

- 1: C1-C2-C3-C4 124°; C2-C3-C4-C5 -66°; C2-C3-N6-C7 -78°; C3-N6-C7-C8 159°; C7-C8-C9-F10 100° | 0.00
- 2: C1-C2-C3-C4 -120°; C2-C3-C4-C5 62°; C2-C3-N6-C7 -64°; C3-N6-C7-C8 162°; C7-C8-C9-F10 103° | 0.23
- 3: C1-C2-C3-C4 -119°; C2-C3-C4-C5 173°; C2-C3-N6-C7 -68°; C3-N6-C7-C8 161°; C7-C8-C9-F10 -136° | 0.34

**C#Cc1cc(/C=N/O)c(C)c(OC(F)(F)F)c1/C=N/O**

- 1: C4-C5-C6-N7 8°; C6-N7-O8-H24 -180°; C9-C11-O12-C13 -92°; C11-O12-C13-F14 -170°; C11-C17-C18-N19 4° | 0.00
- 2: C4-C5-C6-N7 6°; C6-N7-O8-H24 180°; C9-C11-O12-C13 -92°; C11-O12-C13-F14 -62°; C11-C17-C18-N19 -151° | 0.42
- 3: C4-C5-C6-N7 -171°; C6-N7-O8-H24 -180°; C9-C11-O12-C13 -92°; C11-O12-C13-F14 -55°; C11-C17-C18-N19 21° | 0.60
- 4: C4-C5-C6-N7 -172°; C6-N7-O8-H24 -180°; C9-C11-O12-C13 -92°; C11-O12-C13-F14 -62°; C11-C17-C18-N19 -152° | 0.72

**C#Cc1cc(/C=N/O)c(C)c(OC(F)(F)F)c1/C=N\O**

- 1: C4-C5-C6-N7 4°; C6-N7-O8-H24 180°; C9-C11-O12-C13 -92°; C11-O12-C13-F14 180°; C11-C17-C18-N19 62° | 0.00
- 2: C4-C5-C6-N7 -169°; C6-N7-O8-H24 -179°; C9-C11-O12-C13 -92°; C11-O12-C13-F14 180°; C11-C17-C18-N19 63° | 0.48
- 3: C4-C5-C6-N7 -168°; C6-N7-O8-H24 -179°; C9-C11-O12-C13 -90°; C11-O12-C13-F14 180°; C11-C17-C18-N19 106° | 1.31